Calculated conformers (isolated molecules, atoms numbered as in the SMILES, hydrogens last, from a machine-learned potential, ±0.004 eV)

O=C(Cc1ccccc1)/N=C\c1ccc(F)cc1:

conformer  shape                                                                          energy above the lowest (eV)
1          O1-C2-C3-C4 127°; C2-C3-C4-C5 -81°; O1-C2-N10-C11 -92°; N10-C11-C12-C13 -144°  0.000
2          O1-C2-C3-C4 92°; C2-C3-C4-C5 95°; O1-C2-N10-C11 -88°; N10-C11-C12-C13 23°      0.010

Clc1ccc(CC[C@@H](Cl)c2ccccc2)cc1:

conformer  shape                                                                      energy above the lowest (eV)
1          C4-C5-C6-C7 -102°; C5-C6-C7-C8 59°; C6-C7-C8-Cl9 62°; C7-C8-C10-C11 109°   0.000
2          C4-C5-C6-C7 115°; C5-C6-C7-C8 -59°; C6-C7-C8-Cl9 178°; C7-C8-C10-C11 126°  0.007
3          C4-C5-C6-C7 -113°; C5-C6-C7-C8 80°; C6-C7-C8-Cl9 176°; C7-C8-C10-C11 126°  0.036
4          C4-C5-C6-C7 87°; C5-C6-C7-C8 -179°; C6-C7-C8-Cl9 176°; C7-C8-C10-C11 119°  0.046
5          C4-C5-C6-C7 90°; C5-C6-C7-C8 -180°; C6-C7-C8-Cl9 63°; C7-C8-C10-C11 119°   0.053

N/N=C/C=C/F:

conformer  shape                                energy above the lowest (eV)
1          H7-N1-N2-C3 -30°; N2-C3-C4-C5 -180°  0.000
2          H7-N1-N2-C3 27°; N2-C3-C4-C5 -20°    0.104

11
N/N=C/C=C/F conformer 1, 0.000 eV
N 0.2944 -1.1793 -2.1829
N 0.1227 -0.0352 -1.4342
C -0.0107 -0.1931 -0.1703
C -0.2672 0.9507 0.6774
C -0.4080 0.8209 1.9941
F -0.6436 1.8791 2.7792
H 0.7600 -1.9295 -1.6836
H 0.7872 -0.9495 -3.0299
H 0.0596 -1.1820 0.2907
H -0.3445 1.9228 0.2121
H -0.3499 -0.1050 2.5474

11
N/N=C/C=C/F conformer 2, 0.104 eV
N -2.2259 0.4715 -0.5126
N -1.0696 -0.0644 0.0112
C 0.0293 0.2880 -0.5418
C 1.3217 -0.1153 0.0021
C 1.4792 -0.5121 1.2612
F 2.6788 -0.8973 1.7156
H -2.1480 0.7278 -1.4916
H -2.9850 -0.1739 -0.3677
H 0.0316 0.9122 -1.4382
H 2.1867 -0.0723 -0.6445
H 0.7011 -0.5643 2.0064

N/N=C\C=C/F:

conformer  shape                                energy above the lowest (eV)
1          H7-N1-N2-C3 -163°; N2-C3-C4-C5 169°  0.000
2          H7-N1-N2-C3 -38°; N2-C3-C4-C5 45°    0.086

11
N/N=C\C=C/F conformer 1, 0.000 eV
N 2.1247 -0.1901 0.0839
N 1.2363 -1.1020 -0.4532
C -0.0169 -0.8431 -0.3347
C -0.5943 0.3117 0.3378
C -1.8806 0.6460 0.2536
F -2.7358 -0.0389 -0.5152
H 3.0320 -0.3634 -0.3160
H 1.8589 0.7760 -0.0631
H -0.6858 -1.5783 -0.7587
H 0.0151 0.9172 0.9928
H -2.3536 1.4649 0.7726

11
N/N=C\C=C/F conformer 2, 0.086 eV
N -1.5735 0.7954 0.3841
N -0.6475 0.6310 1.3756
C 0.3781 -0.1139 1.1706
C 0.7717 -0.8582 -0.0329
C 0.7789 -0.4686 -1.3025
F 0.3999 0.7668 -1.6840
H -1.2065 0.8560 -0.5548
H -2.1569 1.5826 0.6087
H 0.9991 -0.2646 2.0441
H 1.1627 -1.8545 0.1295
H 1.0940 -1.0721 -2.1384